Calculated heats of reaction (gas phase, 298.15 K, from a machine-learned potential, ±0.6 kcal/mol):

| reaction | type | heat of reaction (kcal/mol) |
| --- | --- | --- |
| O=[N+]([O-])CC#CC(F)(F)F + methane, C → C#CC[N+](=O)[O-] + CC(F)(F)F | exchange of groups with methane | -8.2 |
| O=[N+]([O-])CC#CC(F)(F)F + methane, C → CC#CC(F)(F)F + nitromethane, C[N+](=O)[O-] | exchange of groups with methane | -5.5 |
| CC(=O)ON1CCN(OC(C)=O)CC1 + chlorine, ClCl → CC(=O)ON1CCN(OC(=O)CCl)CC1 + hydrogen chloride, Cl | chlorination of a saturated carbon | -24.2 |
| CC(=O)ON1CCN(OC(C)=O)CC1 + chlorine, ClCl → CC(=O)ON1CCN(OC(C)=O)C(Cl)C1 + hydrogen chloride, Cl | chlorination of a saturated carbon | -32.0 |
| BrC12CCOC1NCS2 + hydrogen chloride, Cl → ClC12CCOC1NCS2 + hydrogen bromide, Br | exchange of bromine for chlorine | 0.5 |
| BrC12CCOC1NCS2 → C1CC2=C(NCS2)O1 + hydrogen bromide, Br | loss of hydrogen bromide | 22.2 |
| OCN1CCC(F)CC1 + chlorine, ClCl → OC(Cl)N1CCC(F)CC1 + hydrogen chloride, Cl | chlorination of a saturated carbon | -36.4 |
| OCN1CCC(F)CC1 + chlorine, ClCl → OCN1CCC(F)(Cl)CC1 + hydrogen chloride, Cl | chlorination of a saturated carbon | -33.0 |